Calculated conformers of COCCC(=O)OC(C)C (isolated molecules, atoms numbered as in the SMILES, hydrogens last, machine-learned potential, ±0.1 kcal/mol)

conformer  shape                                                                                       relative energy (kcal/mol)
1          C1-O2-C3-C4 173°; O2-C3-C4-C5 -68°; C3-C4-C5-O6 -40°; C4-C5-O7-C8 179°; C5-O7-C8-C9 80°     0.00
2          C1-O2-C3-C4 -173°; O2-C3-C4-C5 70°; C3-C4-C5-O6 35°; C4-C5-O7-C8 -177°; C5-O7-C8-C9 -157°   0.08
3          C1-O2-C3-C4 -180°; O2-C3-C4-C5 180°; C3-C4-C5-O6 -1°; C4-C5-O7-C8 179°; C5-O7-C8-C9 -81°    0.29
4          C1-O2-C3-C4 -176°; O2-C3-C4-C5 60°; C3-C4-C5-O6 -134°; C4-C5-O7-C8 -180°; C5-O7-C8-C9 -81°  0.64
5          C1-O2-C3-C4 -180°; O2-C3-C4-C5 -178°; C3-C4-C5-O6 102°; C4-C5-O7-C8 177°; C5-O7-C8-C9 -80°  1.24